A relaxed molecule: calculated positions (bohr); atoms in no particular order

C1: at (-2.386, -0.336, 2.154)
N2: at (3.346, -3.418, 2.745)
C3: at (3.739, 0.783, -5.104)
C4: at (1.601, -2.642, 1.684)
H5: at (-4.371, 3.512, 4.522)
H6: at (1.338, 1.806, -0.769)
H7: at (-4.072, 0.268, 1.112)
H8: at (-2.890, 1.448, 6.726)
C9: at (-0.612, -1.621, 0.285)
H10: at (-1.308, 1.076, -2.644)
C11: at (1.985, -0.943, -3.699)
C12: at (-2.553, 2.816, 5.217)
H13: at (-1.461, 4.388, 5.955)
O14: at (1.871, -3.191, -4.151)
C15: at (0.336, 0.261, -1.691)
H16: at (-0.979, -4.290, -2.121)
H17: at (2.736, 2.464, -5.739)
O18: at (-1.128, 1.722, 3.245)
H19: at (4.576, -0.201, -6.695)
H20: at (-2.959, -1.719, 3.581)
O21: at (-2.029, -3.586, -0.799)
H22: at (5.221, 1.406, -3.813)

Bonds of each atom but hydrogen, with their lengths:
C1: H7 2.072, C9 2.879, O18 2.647, H20 2.068
N2: C4 2.185
C3: C11 2.834, H17 2.058, H19 2.049, H22 2.062
C4: N2 2.185, C9 2.810
C9: C1 2.879, C4 2.810, C15 2.889, O21 2.654
C11: C3 2.834, O14 2.296, C15 2.864
C12: H5 2.067, H8 2.064, H13 2.051, O18 2.668
O14: C11 2.296
C15: H6 2.059, C9 2.889, H10 2.068, C11 2.864
O18: C1 2.647, C12 2.668
O21: C9 2.654, H16 1.829

Double bond: C11=O14
Triple bond: N2#C4

SMILES: COC[C@](O)(C#N)CC(C)=O

Atoms in the order of the SMILES: C12, O18, C1, C9, O21, C4, N2, C15, C11, C3, O14